## Calculated bond lengths and angles (gas phase, atoms numbered as in the SMILES, hydrogens last)

### CC(=O)Nc1nnc(F)nc1S(N)(=O)=O

{"bond": "C1-C2", "length_angstrom": 1.498}
{"bond": "C2=O3", "length_angstrom": 1.217}
{"bond": "C2-N4", "length_angstrom": 1.372}
{"bond": "N4-C5", "length_angstrom": 1.392}
{"bond": "C5:N6", "length_angstrom": 1.329}
{"bond": "N6:N7", "length_angstrom": 1.325}
{"bond": "N7:C8", "length_angstrom": 1.318}
{"bond": "C8-F9", "length_angstrom": 1.312}
{"bond": "C8:N10", "length_angstrom": 1.319}
{"bond": "N10:C11", "length_angstrom": 1.319}
{"bond": "C11-S12", "length_angstrom": 1.810}
{"bond": "S12-N13", "length_angstrom": 1.611}
{"bond": "S12=O14", "length_angstrom": 1.421}
{"bond": "S12=O15", "length_angstrom": 1.418}
{"bond": "C11:C5", "length_angstrom": 1.408}
{"bond": "C1-H16", "length_angstrom": 1.087}
{"bond": "C1-H17", "length_angstrom": 1.085}
{"bond": "C1-H18", "length_angstrom": 1.090}
{"bond": "N4-H19", "length_angstrom": 1.006}
{"bond": "N13-H20", "length_angstrom": 1.009}
{"bond": "N13-H21", "length_angstrom": 1.015}

{"angle": "C1-C2-O3", "value_degrees": 123.2}
{"angle": "C1-C2-N4", "value_degrees": 115.2}
{"angle": "O3-C2-N4", "value_degrees": 121.6}
{"angle": "C2-N4-C5", "value_degrees": 122.5}
{"angle": "N4-C5-N6", "value_degrees": 114.8}
{"angle": "N4-C5-C11", "value_degrees": 125.0}
{"angle": "N6-C5-C11", "value_degrees": 120.2}
{"angle": "C5-N6-N7", "value_degrees": 120.0}
{"angle": "N6-N7-C8", "value_degrees": 116.3}
{"angle": "N7-C8-F9", "value_degrees": 115.6}
{"angle": "N7-C8-N10", "value_degrees": 128.1}
{"angle": "F9-C8-N10", "value_degrees": 116.3}
{"angle": "C8-N10-C11", "value_degrees": 115.3}
{"angle": "N10-C11-S12", "value_degrees": 114.4}

### CC(=O)Nc1nnc(NC(=O)Nc2nnc[nH]2)[nH]1

{"bond": "C1-C2", "length_angstrom": 1.502}
{"bond": "C2=O3", "length_angstrom": 1.220}
{"bond": "C2-N4", "length_angstrom": 1.369}
{"bond": "N4-C5", "length_angstrom": 1.382}
{"bond": "C5:N6", "length_angstrom": 1.297}
{"bond": "N6:N7", "length_angstrom": 1.393}
{"bond": "N7:C8", "length_angstrom": 1.304}
{"bond": "C8-N9", "length_angstrom": 1.375}
{"bond": "N9-C10", "length_angstrom": 1.390}
{"bond": "C10=O11", "length_angstrom": 1.221}
{"bond": "C10-N12", "length_angstrom": 1.354}
{"bond": "N12-C13", "length_angstrom": 1.384}
{"bond": "C13:N14", "length_angstrom": 1.304}
{"bond": "N14:N15", "length_angstrom": 1.387}
{"bond": "N15:C16", "length_angstrom": 1.303}
{"bond": "C16:N17", "length_angstrom": 1.365}
{"bond": "C8:N18", "length_angstrom": 1.362}
{"bond": "N18:C5", "length_angstrom": 1.362}
{"bond": "N17:C13", "length_angstrom": 1.354}
{"bond": "C1-H19", "length_angstrom": 1.085}
{"bond": "C1-H20", "length_angstrom": 1.087}
{"bond": "C1-H21", "length_angstrom": 1.089}
{"bond": "N4-H22", "length_angstrom": 1.005}
{"bond": "N9-H23", "length_angstrom": 1.005}
{"bond": "N12-H24", "length_angstrom": 1.020}
{"bond": "C16-H25", "length_angstrom": 1.075}
{"bond": "N17-H26", "length_angstrom": 1.007}
{"bond": "N18-H27", "length_angstrom": 1.010}

{"angle": "C1-C2-O3", "value_degrees": 123.0}
{"angle": "C1-C2-N4", "value_degrees": 115.1}
{"angle": "O3-C2-N4", "value_degrees": 121.9}
{"angle": "C2-N4-C5", "value_degrees": 124.4}
{"angle": "N4-C5-N6", "value_degrees": 124.5}
{"angle": "N4-C5-N18", "value_degrees": 123.3}
{"angle": "N6-C5-N18", "value_degrees": 112.3}
{"angle": "C5-N6-N7", "value_degrees": 106.0}
{"angle": "N6-N7-C8", "value_degrees": 107.3}
{"angle": "N7-C8-N9", "value_degrees": 126.7}
{"angle": "N7-C8-N18", "value_degrees": 111.1}
{"angle": "N9-C8-N18", "value_degrees": 122.2}
{"angle": "C8-N9-C10", "value_degrees": 127.7}
{"angle": "N9-C10-O11", "value_degrees": 119.2}

### CC(=O)Nc1nnc(N[C@@H]2CC[C@@H]3O[C@@H]4COCC[C@H]4C[C@H]32)[nH]1

{"bond": "C1-C2", "length_angstrom": 1.504}
{"bond": "C2=O3", "length_angstrom": 1.221}
{"bond": "C2-N4", "length_angstrom": 1.365}
{"bond": "N4-C5", "length_angstrom": 1.386}
{"bond": "C5:N6", "length_angstrom": 1.296}
{"bond": "N6:N7", "length_angstrom": 1.399}
{"bond": "N7:C8", "length_angstrom": 1.306}
{"bond": "C8-N9", "length_angstrom": 1.378}
{"bond": "N9-C10", "length_angstrom": 1.457}
{"bond": "C10-C11", "length_angstrom": 1.558}
{"bond": "C11-C12", "length_angstrom": 1.547}
{"bond": "C12-C13", "length_angstrom": 1.515}
{"bond": "C13-O14", "length_angstrom": 1.411}
{"bond": "O14-C15", "length_angstrom": 1.421}
{"bond": "C15-C16", "length_angstrom": 1.516}
{"bond": "C16-O17", "length_angstrom": 1.415}
{"bond": "O17-C18", "length_angstrom": 1.418}
{"bond": "C18-C19", "length_angstrom": 1.520}
{"bond": "C19-C20", "length_angstrom": 1.523}
{"bond": "C20-C21", "length_angstrom": 1.528}
{"bond": "C21-C22", "length_angstrom": 1.516}
{"bond": "C8:N23", "length_angstrom": 1.368}
{"bond": "N23:C5", "length_angstrom": 1.360}
{"bond": "C22-C10", "length_angstrom": 1.519}
{"bond": "C22-C13", "length_angstrom": 1.520}
{"bond": "C20-C15", "length_angstrom": 1.528}
{"bond": "C1-H24", "length_angstrom": 1.086}
{"bond": "C1-H25", "length_angstrom": 1.087}
{"bond": "C1-H26", "length_angstrom": 1.089}
{"bond": "N4-H27", "length_angstrom": 1.005}
{"bond": "N9-H28", "length_angstrom": 1.010}
{"bond": "C10-H29", "length_angstrom": 1.090}
{"bond": "C11-H30", "length_angstrom": 1.087}
{"bond": "C11-H31", "length_angstrom": 1.090}
{"bond": "C12-H32", "length_angstrom": 1.087}
{"bond": "C12-H33", "length_angstrom": 1.091}
{"bond": "C13-H34", "length_angstrom": 1.102}
{"bond": "C15-H35", "length_angstrom": 1.100}
{"bond": "C16-H36", "length_angstrom": 1.087}
{"bond": "C16-H37", "length_angstrom": 1.097}
{"bond": "C18-H38", "length_angstrom": 1.098}
{"bond": "C18-H39", "length_angstrom": 1.088}
{"bond": "C19-H40", "length_angstrom": 1.093}
{"bond": "C19-H41", "length_angstrom": 1.092}
{"bond": "C20-H42", "length_angstrom": 1.098}
{"bond": "C21-H43", "length_angstrom": 1.092}
{"bond": "C21-H44", "length_angstrom": 1.095}
{"bond": "C22-H45", "length_angstrom": 1.100}
{"bond": "N23-H46", "length_angstrom": 1.008}

{"angle": "C1-C2-O3", "value_degrees": 122.4}
{"angle": "C1-C2-N4", "value_degrees": 115.3}
{"angle": "O3-C2-N4", "value_degrees": 122.3}
{"angle": "C2-N4-C5", "value_degrees": 124.8}
{"angle": "N4-C5-N6", "value_degrees": 124.2}
{"angle": "N4-C5-N23", "value_degrees": 123.5}
{"angle": "N6-C5-N23", "value_degrees": 112.3}
{"angle": "C5-N6-N7", "value_degrees": 106.2}
{"angle": "N6-N7-C8", "value_degrees": 107.0}
{"angle": "N7-C8-N9", "value_degrees": 126.5}
{"angle": "N7-C8-N23", "value_degrees": 111.0}
{"angle": "N9-C8-N23", "value_degrees": 122.4}
{"angle": "C8-N9-C10", "value_degrees": 115.8}
{"angle": "N9-C10-C11", "value_degrees": 115.9}